One bond to hydrogen stretched or pressed, calculated positions (bohr) and forces (hartree/bohr, ±0.00018). Atoms in the order of the SMILES, hydrogens last

molecule                     bond    relaxed length (bohr)  length (bohr)  force on H, away from its neighbour (hartree/bohr)  energy above the relaxed shape (hartree)
C=C[C@H]1C(=O)N[C@H]1C(C)=O  N6–H15  1.904                  2.474          -0.1084                                             0.0422

C=C[C@H]1C(=O)N[C@H]1C(C)=O

atom  x (bohr)  y (bohr)  z (bohr)  Fx (hartree/bohr)  Fy (hartree/bohr)  Fz (hartree/bohr)
C1    -3.867    -2.879    -1.395    -0.0002            -0.0001            -0.0003
C2    -2.333    -1.605    0.141     0.0004             0.0005             0.0012
C3    -1.770    1.134     -0.157    0.0035             0.0020             -0.0003
C4    -2.091    2.746     2.265     -0.0012            0.0027             0.0090
O5    -3.769    3.091     3.743     -0.0008            -0.0007            -0.0010
N6    0.346     3.625     2.113     0.0568             0.0360             0.0714
C7    1.062     2.018     0.003     0.0035             -0.0021            -0.0002
C8    2.936     -0.050    0.634     0.0006             -0.0007            -0.0003
C9    3.823     -1.626    -1.558    -0.0005            0.0003             0.0004
O10   3.661     -0.370    2.779     0.0002             -0.0002            -0.0003
H11   -4.271    -4.856    -1.087    0.0002             0.0002             0.0000
H12   -4.777    -1.965    -2.981    0.0000             0.0000             0.0000
H13   -1.467    -2.556    1.737     0.0000             -0.0001            0.0002
H14   -2.761    1.931     -1.772    0.0000             0.0005             -0.0001
H15   1.783     4.464     3.944     -0.0631            -0.0386            -0.0792
H16   1.698     3.051     -1.665    0.0003             0.0003             -0.0001
H17   5.002     -0.469    -2.791    0.0001             0.0000             -0.0001
H18   2.213     -2.276    -2.666    0.0000             -0.0001            -0.0001
H19   4.908     -3.223    -0.870    0.0003             -0.0002            -0.0001